Conformers, computed (isolated molecules, atoms numbered as in the SMILES, hydrogens last, ±0.004 eV)

COC(=O)C(=O)/C=C\[C@@H](O)CC(=O)O

| conformer | shape | ΔE (eV) |
| --- | --- | --- |
| 1 | C1-O2-C3-O4 0°; O2-C3-C5-O6 -11°; C3-C5-C7-C8 -168°; C7-C8-C9-O10 158°; C8-C9-O10-H21 -176°; hydrogen bond O10-H···O13 2.09 Å | 0.000 |
| 2 | C1-O2-C3-O4 0°; O2-C3-C5-O6 6°; C3-C5-C7-C8 164°; C7-C8-C9-O10 71°; C8-C9-O10-H21 -72°; hydrogen bond O10-H···O6 1.99 Å | 0.088 |
| 3 | C1-O2-C3-O4 0°; O2-C3-C5-O6 2°; C3-C5-C7-C8 164°; C7-C8-C9-O10 67°; C8-C9-O10-H21 -66°; hydrogen bond O10-H···O6 1.90 Å; hydrogen bond O14-H···O10 1.80 Å | 0.105 |
| 4 | C1-O2-C3-O4 0°; O2-C3-C5-O6 4°; C3-C5-C7-C8 165°; C7-C8-C9-O10 71°; C8-C9-O10-H21 -72°; hydrogen bond O10-H···O6 1.99 Å | 0.125 |

COC(=O)C(=O)/C=C/[C@@H](O)CC(C)=O

| conformer | shape | ΔE (eV) |
| --- | --- | --- |
| 1 | C1-O2-C3-O4 0°; O2-C3-C5-O6 -12°; C3-C5-C7-C8 -178°; C7-C8-C9-O10 -3°; C8-C9-O10-H21 -174°; hydrogen bond O10-H···O14 2.09 Å | 0.000 |
| 2 | C1-O2-C3-O4 0°; O2-C3-C5-O6 3°; C3-C5-C7-C8 -180°; C7-C8-C9-O10 0°; C8-C9-O10-H21 71°; hydrogen bond O10-H···O14 2.00 Å | 0.049 |
| 3 | C1-O2-C3-O4 0°; O2-C3-C5-O6 5°; C3-C5-C7-C8 177°; C7-C8-C9-O10 138°; C8-C9-O10-H21 -177°; hydrogen bond O10-H···O14 2.08 Å | 0.052 |
| 4 | C1-O2-C3-O4 0°; O2-C3-C5-O6 7°; C3-C5-C7-C8 177°; C7-C8-C9-O10 128°; C8-C9-O10-H21 69°; hydrogen bond O10-H···O14 2.03 Å | 0.084 |
| 5 | C1-O2-C3-O4 0°; O2-C3-C5-O6 6°; C3-C5-C7-C8 178°; C7-C8-C9-O10 123°; C8-C9-O10-H21 69°; hydrogen bond O10-H···O14 2.02 Å | 0.084 |

COC(=O)C(=O)/C=C\[C@@H](O)CC(C)=O

| conformer | shape | ΔE (eV) |
| --- | --- | --- |
| 1 | C1-O2-C3-O4 0°; O2-C3-C5-O6 -7°; C3-C5-C7-C8 -167°; C7-C8-C9-O10 153°; C8-C9-O10-H21 67°; hydrogen bond O10-H···O14 2.08 Å | 0.000 |
| 2 | C1-O2-C3-O4 -1°; O2-C3-C5-O6 75°; C3-C5-C7-C8 11°; C7-C8-C9-O10 147°; C8-C9-O10-H21 -174°; hydrogen bond O10-H···O14 2.16 Å | 0.047 |
| 3 | C1-O2-C3-O4 0°; O2-C3-C5-O6 9°; C3-C5-C7-C8 164°; C7-C8-C9-O10 70°; C8-C9-O10-H21 -71°; hydrogen bond O10-H···O6 1.99 Å | 0.067 |
| 4 | C1-O2-C3-O4 4°; O2-C3-C5-O6 -59°; C3-C5-C7-C8 -23°; C7-C8-C9-O10 102°; C8-C9-O10-H21 -72°; hydrogen bond O10-H···O4 2.06 Å | 0.097 |
| 5 | C1-O2-C3-O4 -3°; O2-C3-C5-O6 34°; C3-C5-C7-C8 40°; C7-C8-C9-O10 30°; C8-C9-O10-H21 -174°; hydrogen bond O10-H···O14 2.05 Å | 0.099 |

COC(=O)C(=O)/C=C\[C@@H](O)CF

| conformer | shape | ΔE (eV) |
| --- | --- | --- |
| 1 | C1-O2-C3-O4 0°; O2-C3-C5-O6 -8°; C3-C5-C7-C8 -167°; C7-C8-C9-O10 157°; C8-C9-O10-H19 172° | 0.000 |
| 2 | C1-O2-C3-O4 0°; O2-C3-C5-O6 0°; C3-C5-C7-C8 164°; C7-C8-C9-O10 74°; C8-C9-O10-H19 -71°; hydrogen bond O10-H···O6 2.03 Å | 0.061 |
| 3 | C1-O2-C3-O4 0°; O2-C3-C5-O6 10°; C3-C5-C7-C8 176°; C7-C8-C9-O10 -37°; C8-C9-O10-H19 57°; hydrogen bond O10-H···O6 1.80 Å | 0.077 |
| 4 | C1-O2-C3-O4 0°; O2-C3-C5-O6 -6°; C3-C5-C7-C8 -174°; C7-C8-C9-O10 -38°; C8-C9-O10-H19 53°; hydrogen bond O10-H···O6 1.77 Å | 0.097 |
| 5 | C1-O2-C3-O4 -1°; O2-C3-C5-O6 -43°; C3-C5-C7-C8 -30°; C7-C8-C9-O10 101°; C8-C9-O10-H19 -67°; hydrogen bond O10-H···O4 2.01 Å | 0.100 |

COC(=O)C(=O)/C=C/[C@@H](O)c1ccc(Cl)cc1

| conformer | shape | ΔE (eV) |
| --- | --- | --- |
| 1 | C1-O2-C3-O4 0°; O2-C3-C5-O6 -9°; C3-C5-C7-C8 -179°; C7-C8-C9-O10 -4°; C8-C9-O10-H24 173° | 0.000 |
| 2 | C1-O2-C3-O4 1°; O2-C3-C5-O6 43°; C3-C5-C7-C8 3°; C7-C8-C9-O10 -4°; C8-C9-O10-H24 172° | 0.026 |
| 3 | C1-O2-C3-O4 1°; O2-C3-C5-O6 44°; C3-C5-C7-C8 2°; C7-C8-C9-O10 -4°; C8-C9-O10-H24 170° | 0.027 |
| 4 | C1-O2-C3-O4 0°; O2-C3-C5-O6 6°; C3-C5-C7-C8 178°; C7-C8-C9-O10 131°; C8-C9-O10-H24 174° | 0.038 |
| 5 | C1-O2-C3-O4 -1°; O2-C3-C5-O6 -48°; C3-C5-C7-C8 -2°; C7-C8-C9-O10 -8°; C8-C9-O10-H24 -62° | 0.055 |

COC(=O)C(=O)/C=C\[C@@H](O)c1ccc(Cl)cc1

| conformer | shape | ΔE (eV) |
| --- | --- | --- |
| 1 | C1-O2-C3-O4 0°; O2-C3-C5-O6 11°; C3-C5-C7-C8 164°; C7-C8-C9-O10 74°; C8-C9-O10-H24 -73°; hydrogen bond O10-H···O6 2.02 Å | 0.000 |
| 2 | C1-O2-C3-O4 0°; O2-C3-C5-O6 -8°; C3-C5-C7-C8 -171°; C7-C8-C9-O10 148°; C8-C9-O10-H24 177° | 0.007 |
| 3 | C1-O2-C3-O4 0°; O2-C3-C5-O6 -5°; C3-C5-C7-C8 -173°; C7-C8-C9-O10 150°; C8-C9-O10-H24 175° | 0.008 |